Enthalpies of homolysis, calculated (gas phase, 298.15 K, ±0.5 kcal/mol)

CN(C=O)CS

bond: radicals formed | enthalpy of homolysis (kcal/mol)
C-N: [CH3] + O=C[N]CS | 92.8
C-N: C[N]CS + [CH]=O | 94.4
C-N: C[N]C=O + [CH2]S | 88.1
C-S: [CH2]N(C)C=O + [SH] | 68.6
C-H: [CH2]N(C=O)CS + [H] | 94.8
C-H: CN([C]=O)CS + [H] | 95.0
C-H: CN([CH]S)C=O + [H] | 93.1
S-H: CN(C=O)C[S] + [H] | 88.3

CN(C=O)CS(C)(=O)=O

C-N: [CH3] + CS(=O)(=O)C[N]C=O | 95.6
C-N: C[N]CS(C)(=O)=O + [CH]=O | 94.7
C-N: C[N]C=O + [CH2]S(C)(=O)=O | 96.7
C-S: [CH2]N(C)C=O + C[S](=O)=O | 65.3
C-S: CN(C=O)C[S](=O)=O + [CH3] | 72.0
C-H: [CH2]N(C=O)CS(C)(=O)=O + [H] | 95.9
C-H: CN([C]=O)CS(C)(=O)=O + [H] | 95.8
C-H: CN([CH]S(C)(=O)=O)C=O + [H] | 96.9
C-H: [CH2]S(=O)(=O)CN(C)C=O + [H] | 104.2

CN(C=O)CS(C)=O

C-N: [CH3] + CS(=O)C[N]C=O | 93.2
C-N: C[N]CS(C)=O + [CH]=O | 92.9
C-N: C[N]C=O + [CH2]S(C)=O | 94.2
C-S: [CH2]N(C)C=O + C[S]=O | 47.9
C-S: CN(C=O)C[S]=O + [CH3] | 56.8
C-H: [CH2]N(C=O)CS(C)=O + [H] | 95.1
C-H: CN([C]=O)CS(C)=O + [H] | 95.4
C-H: CN([CH]S(C)=O)C=O + [H] | 95.1
C-H: [CH2]S(=O)CN(C)C=O + [H] | 101.6